Distorted molecules: computed positions (Å) and forces (kcal/mol/Å, ±0.2); atoms in the order of the SMILES, hydrogens last

**[O-]/[O+]=C/CO**

Energy above the relaxed shape: 97.1 kcal/mol

atom	x (Å)	y (Å)	z (Å)	Fx (kcal/mol/Å)	Fy (kcal/mol/Å)	Fz (kcal/mol/Å)
O1	-0.274	-2.076	-1.875	-13.1	15.4	20.0
O2	0.105	-0.927	-1.344	10.1	33.5	48.3
C3	-0.478	-0.312	-0.181	-15.2	-222.3	-182.0
C4	-0.025	0.841	0.138	389.9	-81.6	81.3
O5	0.323	0.552	1.627	32.9	-6.3	19.4
H6	-1.398	-0.730	-0.096	-59.7	-23.4	28.0
H7	1.136	1.144	-0.437	-86.8	-21.9	31.1
H8	-0.578	1.512	0.079	-197.1	257.1	0.6
H9	1.129	-0.092	1.885	-61.1	49.5	-46.6

**Cc1ccc(C#CCCCl)cc1**

Energy above the relaxed shape: 6.4 kcal/mol

atom	x (Å)	y (Å)	z (Å)	Fx (kcal/mol/Å)	Fy (kcal/mol/Å)	Fz (kcal/mol/Å)
C1	-3.338	0.663	2.958	-0.1	0.1	0.4
C2	-2.259	0.409	1.945	-0.1	0.3	-0.3
C3	-2.176	1.172	0.780	-0.1	0.1	0.3
C4	-1.201	0.921	-0.174	-0.3	0.0	0.2
C5	-0.277	-0.111	0.015	0.0	-0.5	0.6
C6	0.725	-0.381	-0.969	0.0	-0.1	-0.2
C7	1.558	-0.626	-1.811	-1.9	-1.4	-0.7
C8	2.598	-0.891	-2.803	-7.4	2.7	7.3
C9	3.850	-0.085	-2.488	-49.6	14.4	49.0
Cl10	5.017	-0.389	-3.601	71.3	-18.4	-67.7
C11	-0.351	-0.876	1.183	0.2	0.7	-0.8
C12	-1.330	-0.614	2.130	-0.2	-0.3	0.6
H13	-4.232	0.082	2.725	0.1	0.0	0.0
H14	-3.623	1.713	2.974	0.2	-0.2	-0.1
H15	-3.012	0.381	3.957	-0.2	0.1	-0.2
H16	-2.883	1.976	0.620	0.1	-0.1	0.0
H17	-1.149	1.520	-1.071	0.1	0.1	-0.3
H18	2.241	-0.630	-3.799	0.6	0.3	-0.2
H19	2.844	-1.952	-2.815	0.8	-0.2	0.0
H20	4.254	-0.351	-1.517	-6.9	1.9	5.7
H21	3.649	0.982	-2.516	-6.5	0.7	6.4
H22	0.365	-1.670	1.340	0.0	-0.3	0.0
H23	-1.372	-1.214	3.030	0.0	0.1	0.0

**C=C[C@H](Br)C[C@@H](C=C)c1cccs1**

Energy above the relaxed shape: 177.4 kcal/mol

atom	x (Å)	y (Å)	z (Å)	Fx (kcal/mol/Å)	Fy (kcal/mol/Å)	Fz (kcal/mol/Å)
C1	0.290	0.667	3.188	-155.3	-12.3	-205.4
C2	0.040	-0.510	2.472	18.1	16.4	132.0
C3	-1.032	-0.688	1.542	29.3	77.1	-84.6
Br4	-2.448	-1.681	2.181	-32.9	-13.7	18.0
C5	-0.440	-1.428	0.278	-101.7	-53.5	86.3
C6	0.412	-0.576	-0.438	187.1	-18.1	5.6
C7	1.174	-1.447	-1.377	-34.1	-28.2	-181.7
C8	2.416	-1.771	-1.840	15.5	58.4	224.1
C9	-0.009	0.706	-1.035	110.0	-84.0	80.9
C10	-1.037	1.004	-1.685	-139.0	-20.5	-84.1
C11	-1.320	2.272	-1.925	-3.7	216.2	14.5
C12	-0.383	3.141	-1.116	-10.9	-25.1	-92.0
S13	0.925	1.981	-0.688	9.7	98.8	31.9
H14	0.901	0.621	3.910	100.5	11.2	123.0
H15	-0.350	1.589	2.732	49.2	-41.8	38.1
H16	0.292	-1.448	3.072	9.6	22.3	-29.4
H17	-1.293	0.480	1.222	-3.1	-70.6	12.5
H18	-0.299	-2.550	0.607	26.8	52.8	-16.0
H19	-1.278	-1.580	-0.313	-46.3	-8.0	-33.3
H20	1.376	-0.461	0.240	-41.3	24.5	-9.3
H21	0.567	-1.715	-2.381	-2.8	10.5	50.8
H22	2.696	-2.543	-2.398	10.7	-59.3	-71.9
H23	3.128	-1.806	-0.786	-18.4	16.5	-68.4
H24	-1.800	0.423	-2.014	-37.7	-66.4	-16.3
H25	-2.195	2.901	-2.600	57.0	-58.8	49.8
H26	-0.249	4.238	-1.452	3.6	-44.6	24.8

**C=C[C@H](OC(=O)CC(F)(F)F)c1ccc(Cl)cc1**

Energy above the relaxed shape: 195.4 kcal/mol

atom	x (Å)	y (Å)	z (Å)	Fx (kcal/mol/Å)	Fy (kcal/mol/Å)	Fz (kcal/mol/Å)
C1	-2.669	2.105	-0.206	27.3	-111.2	-100.8
C2	-1.617	1.967	0.567	20.8	52.8	49.9
C3	-0.294	1.243	0.300	-60.6	7.8	-10.0
O4	-0.518	0.475	-0.949	-29.9	-10.8	21.7
C5	0.596	0.146	-1.647	-191.1	10.7	-31.0
O6	1.557	0.587	-1.309	224.7	51.4	40.1
C7	0.139	-0.502	-2.920	83.4	-89.5	140.9
C8	1.157	-0.748	-3.788	273.2	-42.0	-166.4
F9	2.411	-1.487	-3.274	-91.3	33.1	-4.3
F10	0.957	-1.483	-4.981	-26.4	27.9	67.2
F11	1.892	0.371	-4.344	-59.6	-31.6	39.6
C12	-0.050	0.331	1.473	64.3	-65.1	-6.4
C13	-0.945	-0.702	1.928	-63.9	166.1	-137.6
C14	-0.483	-1.509	2.851	-518.2	-92.6	-61.9
C15	0.543	-1.664	3.295	571.5	-19.5	191.5
Cl16	1.121	-2.783	4.570	-22.7	6.8	-12.9
C17	1.730	-0.817	2.848	-71.0	34.0	-45.9
C18	1.381	0.160	1.838	-65.6	-56.4	66.9
H19	-3.558	2.525	-0.016	-60.7	47.9	28.2
H20	-2.820	1.369	-1.191	20.4	47.5	56.8
H21	-1.611	2.661	1.528	5.8	-39.1	-42.5
H22	0.434	2.049	0.112	4.1	-19.1	6.9
H23	-0.084	-1.478	-2.548	-29.1	-20.7	-4.6
H24	-0.495	-0.070	-3.460	-142.7	85.3	-78.4
H25	-2.066	-0.546	1.433	67.1	-24.7	43.1
H26	-1.341	-2.261	3.394	46.1	43.1	-38.2
H27	2.729	-0.784	3.263	-4.7	-15.2	1.6
H28	2.074	0.818	1.433	29.0	23.1	-13.6